Conformers, computed (gas phase, atoms numbered as in the SMILES, hydrogens last, machine-learned potential, ±0.1 kcal/mol)

CSN1CCN(C#N)CC1:

conformer	shape	ΔE (kcal/mol)
1	C1-S2-N3-C4 -66°	0.00
2	C1-S2-N3-C4 117°	1.11
3	C1-S2-N3-C4 122°	1.41
4	C1-S2-N3-C4 -121°	1.81

C#C[C@H](C)CC(C)(C)C:

conformer	shape	ΔE (kcal/mol)
1	C2-C3-C5-C6 -80°; C3-C5-C6-C7 59°	0.00
2	C2-C3-C5-C6 -141°; C3-C5-C6-C7 -55°	1.09
3	C2-C3-C5-C6 -173°; C3-C5-C6-C7 161°	1.58
4	C2-C3-C5-C6 74°; C3-C5-C6-C7 -48°	2.97

COc1ccc([C@H]2C(=O)NC(=O)[C@@H]2[C@H]2CO2)cc1:

conformer	shape	ΔE (kcal/mol)
1	C1-O2-C3-C4 179°; C5-C6-C7-C8 -66°; C11-C13-C14-C15 -155°	0.00
2	C1-O2-C3-C4 2°; C5-C6-C7-C8 -62°; C11-C13-C14-C15 -155°	0.15
3	C1-O2-C3-C4 180°; C5-C6-C7-C8 178°; C11-C13-C14-C15 96°	1.34
4	C1-O2-C3-C4 179°; C5-C6-C7-C8 -27°; C11-C13-C14-C15 97°	1.63

COc1ccc([C@H]2C(=O)NC(=O)[C@@H]2[C@@H]2CO2)cc1:

conformer	shape	ΔE (kcal/mol)
1	C1-O2-C3-C4 179°; C5-C6-C7-C8 -55°; C11-C13-C14-C15 20°	0.00
2	C1-O2-C3-C4 -180°; C5-C6-C7-C8 -47°; C11-C13-C14-C15 17°	0.01
3	C1-O2-C3-C4 179°; C5-C6-C7-C8 -64°; C11-C13-C14-C15 23°	0.17
4	C1-O2-C3-C4 0°; C5-C6-C7-C8 -56°; C11-C13-C14-C15 19°	0.17
5	C1-O2-C3-C4 -179°; C5-C6-C7-C8 166°; C11-C13-C14-C15 -84°	0.69

C#C[C@H]1C(=O)NC(=O)[C@H]1CC#N:

conformer	shape	ΔE (kcal/mol)
1	C7-C9-C10-C11 -174°	0.00
2	C7-C9-C10-C11 57°	0.84
3	C7-C9-C10-C11 -76°	2.30
4	C7-C9-C10-C11 -68°	2.76

C#C[C@H]1C(=O)NC(=O)[C@@H]1CC#N:

conformer	shape	ΔE (kcal/mol)
1	C7-C9-C10-C11 -67°	0.00
2	C7-C9-C10-C11 176°	1.27
3	C7-C9-C10-C11 73°	2.79